Calculated proton affinities of CNc1ccc(C)c(COCCCc2ccnnc2)c1 (gas phase, 298.15 K, from a machine-learned potential, ±3 kJ/mol)

ion formed: atom; proton affinity (kJ/mol)
CNc1ccc(C)c(COCCCc2ccn[nH+]c2)c1: N; 1004
C[NH2+]c1ccc(C)c(COCCCc2ccnnc2)c1: N; 1004
CNc1ccc(C)c(COCCCc2cc[nH+]nc2)c1: N; 1003
CNc1ccc(C)c(C[OH+]CCCc2ccnnc2)c1: O; 866